# Calculated bonds broken and formed (gas phase, 298.15 K, bond dissociation enthalpies in kJ/mol, machine-learned potential, ±2 kJ/mol)

Cc1cccc(CC#N)c1 + chlorine, ClCl → N#CCc1cccc(CCl)c1 + hydrogen chloride, Cl; broken C-H in Cc1cccc(CC#N)c1 376, Cl-Cl in chlorine, ClCl 242; formed C-Cl in N#CCc1cccc(CCl)c1 299, H-Cl in hydrogen chloride, Cl 431; ΔH 618 - 730 = -112 kJ/mol

Cc1cccc(CO)c1 + hydrogen bromide, Br → Cc1cc(Br)cc(CO)c1 + hydrogen, [H][H]; broken C-H in Cc1cccc(CO)c1 471, Br-H in hydrogen bromide, Br 365; formed C-Br in Cc1cc(Br)cc(CO)c1 341, H-H in hydrogen, [H][H] 435; ΔH 836 - 776 = 60 kJ/mol

Cc1cccc([N+](=O)[O-])c1 + chlorine, ClCl → Cc1cc(Cl)cc([N+](=O)[O-])c1 + hydrogen chloride, Cl; broken C-H in Cc1cccc([N+](=O)[O-])c1 474, Cl-Cl in chlorine, ClCl 242; formed C-Cl in Cc1cc(Cl)cc([N+](=O)[O-])c1 403, H-Cl in hydrogen chloride, Cl 431; ΔH 716 - 834 = -118 kJ/mol

ClCc1cccc(-c2ccccc2)c1 + hydrogen chloride, Cl → ClCc1cccc(-c2ccccc2)c1Cl + hydrogen, [H][H]; broken C-H in ClCc1cccc(-c2ccccc2)c1 473, Cl-H in hydrogen chloride, Cl 431; formed C-Cl in ClCc1cccc(-c2ccccc2)c1Cl 397, H-H in hydrogen, [H][H] 435; ΔH 904 - 832 = 72 kJ/mol

ClCc1cccc(-c2ccco2)c1 + hydrogen chloride, Cl → ClCc1cccc(-c2occc2Cl)c1 + hydrogen, [H][H]; broken C-H in ClCc1cccc(-c2ccco2)c1 501, Cl-H in hydrogen chloride, Cl 431; formed C-Cl in ClCc1cccc(-c2occc2Cl)c1 419, H-H in hydrogen, [H][H] 435; ΔH 932 - 854 = 78 kJ/mol